Conformers of COc1ccc([C@@H]2N[C@@H]2S)cc1 (computed, isolated molecules, atoms numbered as in the SMILES, hydrogens last, from a machine-learned potential, ±0.004 eV)

| conformer | shape | ΔE (eV) |
| --- | --- | --- |
| 1 | C1-O2-C3-C4 -180°; C5-C6-C7-N8 176°; N8-C9-S10-H21 -57° | 0.000 |
| 2 | C1-O2-C3-C4 0°; C5-C6-C7-N8 -23°; N8-C9-S10-H21 -72° | 0.053 |
| 3 | C1-O2-C3-C4 178°; C5-C6-C7-N8 -28°; N8-C9-S10-H21 -77° | 0.058 |